Conformers of CS[C@H]1[C@H](C)C(C)(C)[C@H](C#N)[C@H](C(F)(F)F)N1C(F)F (computed, isolated molecules, atoms numbered as in the SMILES, hydrogens last, from a machine-learned potential, ±0.4 kJ/mol)

conformer: shape | energy above the lowest (kJ/mol)
- 1: C1-S2-C3-C4 173°; C9-C12-C13-F14 170°; C12-N17-C18-F19 -60°; S2 on C3 equatorial; C5 on C4 equatorial; C7 on C6 equatorial; C8 on C6 axial; C10 on C9 equatorial; C13 on C12 axial; C18 on N17 axial | 0.00
- 2: C1-S2-C3-C4 -57°; C9-C12-C13-F14 145°; C12-N17-C18-F19 44°; S2 on C3 equatorial; C5 on C4 equatorial; C7 on C6 equatorial; C8 on C6 axial; C10 on C9 equatorial; C13 on C12 axial; C18 on N17 equatorial | 14.66